Proton affinities (calculated, gas phase, 298.15 K, from a machine-learned potential, ±3 kJ/mol)

COC(=O)CNC(=O)C(CC(C)(C)C)C1CC1

ion formed: atom; proton affinity (kJ/mol)
- COC(=O)CNC(=[OH+])C(CC(C)(C)C)C1CC1: O; 922.7

COC(=O)CNC(=O)C(CC(C)=O)C(=O)O

- COC(=O)CNC(=[OH+])C(CC(C)=O)C(=O)O: O; 921.4
- COC(=O)CNC(=O)C(CC(C)=O)C(O)=[OH+]: O; 892.4

COC(=O)CNC(=O)C(CC(F)(F)F)SC

- COC(=O)CNC(=[OH+])C(CC(F)(F)F)SC: O; 886.3
- COC(=O)CNC(=O)C(CC(F)(F)F)[SH+]C: S; 824.0

COC(=O)CNC(=O)C(CO)C(F)(F)F

- COC(=O)CNC(=[OH+])C(CO)C(F)(F)F: O; 889.6